Calculated reaction enthalpies from bond strengths (gas phase, 298.15 K, bond dissociation enthalpies in kJ/mol, ±1.8 kJ/mol)

CC(C#N)CF + C (methane) -> CCF + CCC#N: ΔH 7.0 kJ/mol
  broken: C-C in CC(C#N)CF 344.5, C-H in C (methane) 438.0
  formed: C-C in CCF 388.2, C-H in CCC#N 387.3

CN(C)C=O (N,N-dimethylformamide) + BrBr (bromine) -> Br (hydrogen bromide) + CN(C=O)CBr: ΔH -51.5 kJ/mol
  broken: H-C in CN(C)C=O (N,N-dimethylformamide) 390.8, Br-Br in BrBr (bromine) 192.5
  formed: H-Br in Br (hydrogen bromide) 364.7, C-Br in CN(C=O)CBr 270.1

COC(=O)CCN + OO (hydrogen peroxide) -> O (water) + COC(=O)CCNO: ΔH -133.9 kJ/mol
  broken: H-N in COC(=O)CCN 422.6, O-O in OO (hydrogen peroxide) 209.5
  formed: H-O in O (water) 496.4, N-O in COC(=O)CCNO 269.6